Conformers, computed (gas phase, atoms numbered as in the SMILES, hydrogens last, machine-learned potential, ±0.004 eV)

**C[C@@](C/C=N/O)(c1nc(F)nn1C(=O)O)[C@](O)(Br)c1ncncn1**

conformer: shape | ΔE (eV)
- 1: C1-C2-C3-C4 161°; C2-C3-C4-N5 -90°; C4-N5-O6-H31 176°; C1-C2-C7-N8 118°; N11-N12-C13-O14 -173°; hydrogen bond O15-H···N11 1.90 Å; hydrogen bond O17-H···N24 1.93 Å | 0.000
- 2: C1-C2-C3-C4 67°; C2-C3-C4-N5 102°; C4-N5-O6-H31 -177°; C1-C2-C7-N8 18°; N11-N12-C13-O14 168°; hydrogen bond O15-H···N11 1.89 Å; hydrogen bond O17-H···N24 1.92 Å | 0.124
- 3: C1-C2-C3-C4 162°; C2-C3-C4-N5 142°; C4-N5-O6-H31 179°; C1-C2-C7-N8 116°; N11-N12-C13-O14 -179°; hydrogen bond O15-H···N11 1.90 Å; hydrogen bond O17-H···N24 1.94 Å | 0.145
- 4: C1-C2-C3-C4 -60°; C2-C3-C4-N5 -129°; C4-N5-O6-H31 -179°; C1-C2-C7-N8 121°; N11-N12-C13-O14 179°; hydrogen bond O15-H···N11 1.89 Å; hydrogen bond O17-H···N20 1.96 Å | 0.177
- 5: C1-C2-C3-C4 76°; C2-C3-C4-N5 -4°; C4-N5-O6-H31 179°; C1-C2-C7-N8 21°; N11-N12-C13-O14 -170°; hydrogen bond O15-H···N11 1.88 Å; hydrogen bond O17-H···N24 1.95 Å | 0.201

**C[C@@](C/C=N\O)(c1nc(F)nn1C(=O)O)[C@@](O)(Br)c1ncncn1**

- 1: C1-C2-C3-C4 52°; C2-C3-C4-N5 100°; C4-N5-O6-H31 176°; C1-C2-C7-N8 5°; N11-N12-C13-O14 174°; hydrogen bond O15-H···N11 1.90 Å; hydrogen bond O17-H···N24 1.93 Å | 0.000
- 2: C1-C2-C3-C4 41°; C2-C3-C4-N5 83°; C4-N5-O6-H31 177°; C1-C2-C7-N8 13°; N11-N12-C13-O14 -168°; hydrogen bond O15-H···N11 1.87 Å; hydrogen bond O17-H···N20 1.94 Å | 0.121
- 3: C1-C2-C3-C4 57°; C2-C3-C4-N5 -108°; C4-N5-O6-H31 -178°; C1-C2-C7-N8 -156°; N11-N12-C13-O14 48°; hydrogen bond O15-H···O17 1.73 Å; hydrogen bond O17-H···N20 1.85 Å | 0.152
- 4: C1-C2-C3-C4 56°; C2-C3-C4-N5 -109°; C4-N5-O6-H31 -178°; C1-C2-C7-N8 -146°; N11-N12-C13-O14 -155°; hydrogen bond O17-H···N20 1.95 Å | 0.158
- 5: C1-C2-C3-C4 58°; C2-C3-C4-N5 -154°; C4-N5-O6-H31 179°; C1-C2-C7-N8 -143°; N11-N12-C13-O14 134°; hydrogen bond O17-H···N24 1.90 Å | 0.201